Distorted molecules, computed positions (Å) and forces (meV/Å, ±9). Atoms in the order of the SMILES, hydrogens last

## C=CC/C=N\OC(=O)CC#N

Energy above the relaxed shape: 490 meV

atom,x (Å),y (Å),z (Å),Fx (meV/Å),Fy (meV/Å),Fz (meV/Å)
C1,1.546,-1.662,-1.255,-2717,133,-353
C2,2.057,-1.135,-0.147,183,-847,47
C3,1.302,-0.946,1.142,-366,2075,-1618
C4,1.381,0.532,1.495,-1224,1341,-101
N5,0.510,1.485,1.208,2198,-2052,599
O6,-0.512,0.873,0.473,-1667,786,-472
C7,-1.488,1.799,0.107,1348,-507,-77
O8,-1.428,2.972,0.312,-394,-446,-16
C9,-2.607,1.101,-0.665,1423,1134,-443
C10,-2.329,-0.253,-1.093,-889,4091,1364
N11,-2.154,-1.310,-1.417,784,-4321,-1354
H12,0.396,-1.864,-1.300,2284,209,-16
H13,2.104,-1.763,-2.183,-35,-110,358
H14,3.112,-0.952,-0.119,477,324,63
H15,1.740,-1.481,1.921,698,-1020,1283
H16,0.279,-1.227,0.982,-404,-232,137
H17,2.255,0.895,2.035,-261,27,-82
H18,-2.800,1.773,-1.504,-62,-309,-75
H19,-3.433,1.175,-0.024,-1375,-276,756

## N#Cc1cccc(CC(F)(F)F)c1

Energy above the relaxed shape: 2709 meV

atom,x (Å),y (Å),z (Å),Fx (meV/Å),Fy (meV/Å),Fz (meV/Å)
N1,-0.550,-2.869,-3.355,138,1786,3018
C2,-0.568,-2.284,-2.315,-637,-1636,-2438
C3,-0.726,-1.613,-1.036,7743,1725,-3608
C4,-1.663,-1.805,-0.205,-4910,-966,2800
C5,-1.607,-1.046,1.001,-6967,-5569,-369
C6,-0.622,-0.321,1.274,3172,6270,5785
C7,0.366,0.037,0.395,2221,1991,1855
C8,1.417,1.079,0.665,1118,-2445,4168
C9,1.087,2.414,0.308,-278,4396,-3353
F10,2.055,3.325,0.597,400,-1136,-523
F11,0.031,3.001,0.823,-1277,-908,870
F12,0.838,2.493,-1.088,793,-262,1678
C13,0.475,-0.685,-0.659,-2020,-3180,-8410
H14,-2.511,-2.477,-0.459,635,636,477
H15,-2.472,-1.259,1.691,1273,571,-485
H16,-0.607,0.272,2.275,-150,-1186,-1675
H17,2.356,0.745,0.209,-252,549,-47
H18,1.638,1.128,1.839,-442,-181,-2359
H19,1.067,-0.445,-1.653,-557,-457,2617